## Conformers of COC(=O)c1cccc2ccc(C=O)cc12 (computed, isolated molecules, atoms numbered as in the SMILES, hydrogens last, ±0.1 kcal/mol)

{"conformer": "1", "shape": "C1-O2-C3-O4 2°; O2-C3-C5-C6 20°; C11-C12-C13-O14 0°", "energy_above_the_lowest_kcal_per_mol": 0.00}
{"conformer": "2", "shape": "C1-O2-C3-O4 0°; O2-C3-C5-C6 -153°; C11-C12-C13-O14 0°", "energy_above_the_lowest_kcal_per_mol": 1.36}
{"conformer": "3", "shape": "C1-O2-C3-O4 -1°; O2-C3-C5-C6 -26°; C11-C12-C13-O14 178°", "energy_above_the_lowest_kcal_per_mol": 1.99}
{"conformer": "4", "shape": "C1-O2-C3-O4 1°; O2-C3-C5-C6 -151°; C11-C12-C13-O14 -180°", "energy_above_the_lowest_kcal_per_mol": 2.36}